Tautomeric equilibria, calculated (gas phase, 298.15 K, ±0.5 kcal/mol)

tautomer A	tautomer B	ΔH (A to B) (kcal/mol)	ΔG (A to B) (kcal/mol)
C=C(O)CC(=O)C(C)=O	CC(=O)CC(=O)C(C)=O	-11.7	-12.8
C=C(O)CC(=O)C(=C)O	CC(=O)CC(=O)C(C)=O	-16.5	-18.6
C=C(O)C(=O)CC(C)=O	CC(=O)CC(=O)C(C)=O	-5.6	-6.6
C=C(O)C=C(O)C(=C)O	CC(=O)CC(=O)C(C)=O	-23.2	-25.1
CC=C(S)C(O)NCc1ccccc1	CCC(S)C(=O)NCc1ccccc1	-27.2	-26.9
CCC(=S)C(O)NCc1ccccc1	CCC(S)C(=O)NCc1ccccc1	-25.9	-25.9
CCC(S)=C(O)NCc1ccccc1	CCC(S)C(=O)NCc1ccccc1	-21.7	-21.1
CCC(S)C(O)=NCc1ccccc1	CCC(S)C(=O)NCc1ccccc1	-14.7	-14.4
c1n[nH]c2c1CC2	c1[nH]nc2c1CC2	-1.1	-1.0
CSC=C(O)c1cccc(Br)c1	CSCC(=O)c1cccc(Br)c1	-6.1	-6.0
C#CC1CCCCC1=C(O)O	C#CC1CCCCC1C(=O)O	-23.8	-24.1
CC#CC=C(O)C=O	CC#CCC(=O)C=O	4.3	3.5
CN(C)C1CCCC1=C(O)O	CN(C)C1CCCC1C(=O)O	-18.6	-18.4
C=C(O)SCCOC	COCCSC(C)=O	-17.3	-18.6
CC(O)=Nc1cc(O)n[nH]1	CC(=O)Nc1cc(O)[nH]n1	-7.9	-8.9
CC(=O)NC1=NNC(=O)C1	CC(=O)Nc1cc(O)[nH]n1	3.6	3.9
C=C(O)N=c1cc(O)[nH][nH]1	CC(=O)Nc1cc(O)[nH]n1	-39.9	-41.2
C=C(O)Nc1cc(O)[nH]n1	CC(=O)Nc1cc(O)[nH]n1	-24.3	-24.7
CSC(O)=C(O)OCO	CSC(O)C(=O)OCO	-24.8	-24.4
CSC(=O)C(O)OCO	CSC(O)C(=O)OCO	-6.4	-5.9
C=C(O)c1ccccc1CO	CC(=O)c1ccccc1CO	-11.8	-12.2